Isomers, computed (isolated molecules, 298.15 K, machine-learned potential, ±0.2 kcal/mol)

C13H16O:

| isomer | ΔH relative to the lowest isomer listed (kcal/mol) |
| --- | --- |
| CO[C@@H]1C[C@H]1/C=C\Cc1ccccc1 | 0.2 |
| CO[C@@H]1C[C@@H]1/C=C\Cc1ccccc1 | 0.9 |
| CO[C@@H]1C[C@@H]1/C=C/Cc1ccccc1 | 0.0 |
| CO[C@@H]1C[C@H]1/C=C/Cc1ccccc1 | 0.2 |

C5H7F3O2S:

| isomer | ΔH relative to the lowest isomer listed (kcal/mol) |
| --- | --- |
| C[S@@](=O)/C=C/COC(F)(F)F | 0.0 |
| C[S@@](=O)/C=C\COC(F)(F)F | 3.0 |

C12H16N2O:

| isomer | ΔH relative to the lowest isomer listed (kcal/mol) |
| --- | --- |
| CC(=O)NCN(C)/C=C/c1ccccc1 | 0.0 |
| CC(=O)NCN(C)/C=C\c1ccccc1 | 3.8 |